Enthalpies of homolysis (calculated, gas phase, 298.15 K, from a machine-learned potential, ±0.02 eV)

C=COCC=COC

| bond | radicals formed | enthalpy of homolysis (eV) |
| --- | --- | --- |
| C-H | [CH]=COCC=COC + [H] | 4.887 |
| C-H | C=COC[C]=COC + [H] | 4.826 |
| C-H | C=COCC=[C]OC + [H] | 4.770 |
| C-H | C=[C]OCC=COC + [H] | 4.751 |
| C-O | [CH]=CCOC=C + C[O] | 4.405 |
| C-O | [CH]=C + COC=CC[O] | 4.393 |
| C-C | [CH2]OC=C + [CH]=COC | 4.355 |
| C-H | [CH2]OC=CCOC=C + [H] | 4.323 |
| C-H | C=CO[CH]C=COC + [H] | 3.671 |
| C-O | C=COCC=C[O] + [CH3] | 2.686 |
| C-O | C=C[O] + [CH2]C=COC | 2.202 |

C=COCC=CP(C)C

| bond | radicals formed | enthalpy of homolysis (eV) |
| --- | --- | --- |
| C-H | [CH]=COCC=CP(C)C + [H] | 4.894 |
| C-H | C=[C]OCC=CP(C)C + [H] | 4.816 |
| C-H | C=COC[C]=CP(C)C + [H] | 4.699 |
| C-H | C=COCC=[C]P(C)C + [H] | 4.446 |
| C-O | [CH]=C + CP(C)C=CC[O] | 4.398 |
| C-H | [CH2]P(C)C=CCOC=C + [H] | 4.260 |
| C-C | [CH2]OC=C + [CH]=CP(C)C | 4.248 |
| C-P | [CH]=CCOC=C + C[P]C | 3.696 |
| C-H | C=CO[CH]C=CP(C)C + [H] | 3.557 |
| C-P | C=COCC=C[P]C + [CH3] | 3.040 |
| C-O | C=C[O] + [CH2]C=CP(C)C | 2.183 |

C=COCC=CS(C)=O

| bond | radicals formed | enthalpy of homolysis (eV) |
| --- | --- | --- |
| C-H | [CH]=COCC=CS(C)=O + [H] | 4.896 |
| C-H | C=COCC=[C]S(C)=O + [H] | 4.796 |
| C-H | C=[C]OCC=CS(C)=O + [H] | 4.777 |
| C-H | C=COC[C]=CS(C)=O + [H] | 4.756 |
| C-H | [CH2]S(=O)C=CCOC=C + [H] | 4.435 |
| C-O | [CH]=C + CS(=O)C=CC[O] | 4.386 |
| C-C | [CH2]OC=C + [CH]=CS(C)=O | 4.324 |
| C-H | C=CO[CH]C=CS(C)=O + [H] | 3.560 |
| C-S | [CH]=CCOC=C + C[S]=O | 2.865 |
| C-S | C=COCC=C[S]=O + [CH3] | 2.223 |
| C-O | C=C[O] + [CH2]C=CS(C)=O | 2.210 |